## Computed electron affinities of radicals (gas phase, 298.15 K, machine-learned potential, ±2 kJ/mol)

radical: anion, electron affinity (kJ/mol)
[CH2]C(=O)c1cscc1C(C)=O: [CH2-]C(=O)c1cscc1C(C)=O, 240.8